# Deprotonation enthalpies, computed (isolated molecules, 298.15 K, machine-learned potential, ±0.03 eV)

## C[Si](C)(C)C(NC1CCOC1)c1ncc(Cl)nc1C(N)=O

ion formed: atom, deprotonation enthalpy (eV)
- C[Si](C)(C)C(NC1CCOC1)c1ncc(Cl)nc1C([NH-])=O: N, 14.946
- C[Si](C)(C)C([N-]C1CCOC1)c1ncc(Cl)nc1C(N)=O: N, 16.001

## NNc1nccnc1Br

- N[N-]c1nccnc1Br: N, 14.943
- [NH-]Nc1nccnc1Br: N, 15.803

## COC(=O)c1ccc(S(N)(=O)=O)nc1

- COC(=O)c1ccc(S([NH-])(=O)=O)nc1: N, 14.633

## O=[N+]([O-])c1ccc(-c2cccnc2B(O)O)cc1

- O=[N+]([O-])c1ccc(-c2cccnc2B([O-])O)cc1: O, 15.104